Bonds broken and formed, calculated (isolated molecules, 298.15 K, bond dissociation enthalpies in kJ/mol, ±2 kJ/mol)

CC(=O)Oc1cc[nH]c(=O)c1 + CCl → C + CC(=O)Oc1cc(Cl)[nH]c(=O)c1: ΔH -13.8 kJ/mol
  broken: H-C in CC(=O)Oc1cc[nH]c(=O)c1 476.1, C-Cl in CCl 349.7
  formed: H-C in C 438.0, C-Cl in CC(=O)Oc1cc(Cl)[nH]c(=O)c1 401.6